Conformers, calculated (gas phase, atoms numbered as in the SMILES, hydrogens last, ±0.4 kJ/mol):

**C#Cc1cccc(C(=O)OCC(N)=O)c1**

conformer	shape	relative energy (kJ/mol)
1	C6-C7-C8-O9 0°; C7-C8-O10-C11 175°; C8-O10-C11-C12 88°; O10-C11-C12-N13 -59°; C11-C12-N13-H22 -177°; hydrogen bond N13-H···O9 2.06 Å	0.00
2	C6-C7-C8-O9 6°; C7-C8-O10-C11 -179°; C8-O10-C11-C12 -170°; O10-C11-C12-N13 9°; C11-C12-N13-H22 179°	0.24
3	C6-C7-C8-O9 4°; C7-C8-O10-C11 179°; C8-O10-C11-C12 -89°; O10-C11-C12-N13 -7°; C11-C12-N13-H22 -3°	0.85
4	C6-C7-C8-O9 -176°; C7-C8-O10-C11 -180°; C8-O10-C11-C12 -87°; O10-C11-C12-N13 -10°; C11-C12-N13-H22 1°	1.67
5	C6-C7-C8-O9 -179°; C7-C8-O10-C11 179°; C8-O10-C11-C12 -180°; O10-C11-C12-N13 -3°; C11-C12-N13-H22 -179°	1.82

**CSc1nnc(C(N)=O)c2cncc(NN)c12**

conformer	shape	relative energy (kJ/mol)
1	C1-S2-C3-N4 5°; N5-C6-C7-N8 -5°; C6-C7-N8-H21 177°; C13-C14-N15-N16 -14°; C14-N15-N16-H26 79°	0.00
2	C1-S2-C3-N4 6°; N5-C6-C7-N8 15°; C6-C7-N8-H21 -172°; C13-C14-N15-N16 -9°; C14-N15-N16-H26 147°	2.10

**O[C@@H](CBr)c1ccc(F)cc1**

conformer	shape	relative energy (kJ/mol)
1	H12-O1-C2-C3 54°; O1-C2-C3-Br4 -61°; O1-C2-C5-C6 148°	0.00
2	H12-O1-C2-C3 -171°; O1-C2-C3-Br4 -172°; O1-C2-C5-C6 135°	6.33
3	H12-O1-C2-C3 178°; O1-C2-C3-Br4 -66°; O1-C2-C5-C6 -37°	8.46
4	H12-O1-C2-C3 -178°; O1-C2-C3-Br4 64°; O1-C2-C5-C6 149°	10.75
5	H12-O1-C2-C3 65°; O1-C2-C3-Br4 -173°; O1-C2-C5-C6 143°	11.22

**CO[C@@H]1C[C@@H]([C@H](O)c2ccnnc2)c2cncnc2[C@@H]1[Si](C)(C)C**

conformer	shape	relative energy (kJ/mol)
1	C1-O2-C3-C4 -70°; C4-C5-C6-O7 64°; C5-C6-O7-H33 58°; C5-C6-C8-C9 114°; C19-C20-Si21-C22 -41°	0.00
2	C1-O2-C3-C4 -69°; C4-C5-C6-O7 63°; C5-C6-O7-H33 57°; C5-C6-C8-C9 113°; C19-C20-Si21-C22 80°	0.02
3	C1-O2-C3-C4 -70°; C4-C5-C6-O7 62°; C5-C6-O7-H33 168°; C5-C6-C8-C9 -77°; C19-C20-Si21-C22 81°	6.43
4	C1-O2-C3-C4 -70°; C4-C5-C6-O7 -165°; C5-C6-O7-H33 176°; C5-C6-C8-C9 86°; C19-C20-Si21-C22 81°	6.66
5	C1-O2-C3-C4 -78°; C4-C5-C6-O7 69°; C5-C6-O7-H33 60°; C5-C6-C8-C9 112°; C19-C20-Si21-C22 149°	10.67

**CO[C@@H]1C[C@@H]([C@H](O)c2ccnnc2)c2cncnc2[C@H]1[Si](C)(C)C**

conformer	shape	relative energy (kJ/mol)
1	C1-O2-C3-C4 -68°; C4-C5-C6-O7 64°; C5-C6-O7-H33 57°; C5-C6-C8-C9 115°; C19-C20-Si21-C22 -86°	0.00
2	C1-O2-C3-C4 -69°; C4-C5-C6-O7 -166°; C5-C6-O7-H33 175°; C5-C6-C8-C9 84°; C19-C20-Si21-C22 33°	4.29
3	C1-O2-C3-C4 -169°; C4-C5-C6-O7 63°; C5-C6-O7-H33 166°; C5-C6-C8-C9 105°; C19-C20-Si21-C22 30°	4.61
4	C1-O2-C3-C4 -167°; C4-C5-C6-O7 -167°; C5-C6-O7-H33 59°; C5-C6-C8-C9 89°; C19-C20-Si21-C22 -89°	5.06
5	C1-O2-C3-C4 -75°; C4-C5-C6-O7 -53°; C5-C6-O7-H33 -178°; C5-C6-C8-C9 -100°; C19-C20-Si21-C22 -78°	5.41

**CO[C@@H]1C[C@H]([C@@H](O)c2ccnnc2)c2cncnc2[C@H]1[Si](C)(C)C**

conformer	shape	relative energy (kJ/mol)
1	C1-O2-C3-C4 -85°; C4-C5-C6-O7 43°; C5-C6-O7-H33 -78°; C5-C6-C8-C9 -93°; C19-C20-Si21-C22 -70°; hydrogen bond O7-H···O2 2.00 Å	0.00
2	C1-O2-C3-C4 -74°; C4-C5-C6-O7 -61°; C5-C6-O7-H33 -57°; C5-C6-C8-C9 74°; C19-C20-Si21-C22 41°	5.39
3	C1-O2-C3-C4 -76°; C4-C5-C6-O7 -63°; C5-C6-O7-H33 -171°; C5-C6-C8-C9 82°; C19-C20-Si21-C22 39°	8.04
4	C1-O2-C3-C4 -79°; C4-C5-C6-O7 166°; C5-C6-O7-H33 -176°; C5-C6-C8-C9 91°; C19-C20-Si21-C22 157°	11.78